# Calculated acidities of COS(=O)(=O)OCCCO (isolated molecules, 298.15 K, ±0.5 kcal/mol)

ion formed	atom	deprotonation enthalpy (kcal/mol)
COS(=O)(=O)OCCC[O-]	O	358.5